# Geometry and vibrations of Cc1ccc(-c2cc([SiH3])no2)cc1, C10H11NOSi (computed, isolated molecules, Å, at the energy minimum)

24
Cc1ccc(-c2cc([SiH3])no2)cc1 C10H11NOSi
H -1.0433 -0.7105 -3.5019
H -2.1916 -3.5435 -2.8260
C 0.6405 1.1770 1.8508
N 0.5606 3.2577 0.9825
C -1.1182 -3.3548 -2.8726
C -0.3811 -2.4042 -0.6568
C -0.7436 -2.2000 -1.9888
H 2.0353 4.7237 3.2417
C -0.4530 0.1835 -1.6523
H -0.6084 -4.2659 -2.5650
H 0.7869 0.3754 2.5515
C -0.0929 -0.0304 -0.3207
Si 1.3204 3.4957 3.6180
C -0.0597 -1.3375 0.1691
C 0.8215 2.5715 2.0734
H 0.2210 -1.5218 1.1970
H -0.4775 1.1904 -2.0426
H -0.3465 -3.4116 -0.2633
O 0.1961 2.3219 0.0134
C 0.2508 1.0889 0.5487
H 2.1934 2.6123 4.4127
H -0.8626 -3.1518 -3.9108
C -0.7719 -0.8916 -2.4701
H 0.1239 3.8256 4.4120

Vibrational wavenumbers, cm⁻¹: 9, 23, 30, 61, 87, 134, 195, 232, 277, 331, 353, 408, 443, 477, 504, 604, 625, 648, 661, 686, 726, 728, 806, 811, 838, 854, 908, 935, 958, 966, 968, 971, 990, 995, 1010, 1039, 1065, 1074, 1134, 1172, 1206, 1246, 1292, 1320, 1344, 1392, 1418, 1444, 1446, 1497, 1500, 1544, 1610, 1631, 1668, 2263, 2267, 2291, 3039, 3107, 3130, 3175, 3178, 3194, 3210, 3272
Zero-point energy: 4.923 eV
Entropy at 298.15 K (vibrations below 60 cm^-1 counted as 60): 475.4 J/(mol K)
Rotational constants (GHz): 2.944, 0.283, 0.259